Reaction enthalpies from bond strengths, computed (isolated molecules, 298.15 K, bond dissociation enthalpies in kcal/mol, ±0.5 kcal/mol)

CCN1CCC(CO)CC1 + hydrogen, [H][H] → methanol, CO + CCN1CCCCC1: ΔH -4.9 kcal/mol
  broken: C-C in CCN1CCC(CO)CC1 86.3, H-H in hydrogen, [H][H] 104.1
  formed: C-H in methanol, CO 96.0, C-H in CCN1CCCCC1 99.3